A distorted molecule: calculated positions (Å) and forces (eV/Å, ±0.009); atoms in the order of the SMILES, hydrogens last

## Cc1ccc([C@H]2CCC=C2S(C)(=O)=O)cc1

Energy above the relaxed shape: 0.685 eV

atom x y z Fx Fy Fz
C1 2.089 1.450 3.637 -2.321 3.904 -0.571
C2 1.344 1.233 2.332 0.625 -1.216 -0.554
C3 0.188 1.924 1.967 0.686 -0.380 -0.108
C4 -0.446 1.716 0.761 2.441 -2.724 -1.689
C5 0.091 0.742 -0.202 -0.015 1.935 3.413
C6 -0.592 0.534 -1.476 -1.510 -1.128 -0.663
C7 0.323 0.599 -2.705 -1.529 0.140 -1.064
C8 0.585 -0.852 -3.145 1.467 0.174 -0.583
C9 -0.483 -1.659 -2.502 0.618 1.512 0.505
C10 -1.123 -0.933 -1.596 -0.081 1.194 0.286
S11 -2.470 -1.520 -0.658 0.433 -3.031 -0.100
C12 -1.791 -1.839 0.948 0.004 -0.166 0.368
O13 -3.409 -0.475 -0.506 -1.007 1.079 -0.131
O14 -2.859 -2.828 -1.200 0.415 1.787 0.512
C15 1.243 0.038 0.204 -1.473 0.315 -0.999
C16 1.832 0.254 1.418 0.276 0.902 1.381
H17 2.413 0.594 4.077 0.846 -2.579 1.114
H18 2.958 2.113 3.477 -0.392 -0.220 0.111
H19 1.364 1.984 4.366 1.327 -0.792 -1.016
H20 -0.203 2.664 2.611 -0.367 0.647 0.759
H21 -1.293 2.254 0.502 -1.505 0.911 -0.426
H22 -1.468 1.217 -1.530 0.654 -0.335 -0.105
H23 1.184 1.196 -2.522 0.848 0.247 0.172
H24 -0.246 1.110 -3.512 0.356 -0.310 0.417
H25 1.623 -1.165 -2.857 -0.855 -0.060 -0.057
H26 0.559 -0.945 -4.235 -0.003 -0.008 0.101
H27 -0.666 -2.659 -2.698 -0.397 -1.697 -0.375
H28 -2.623 -2.231 1.568 0.486 0.092 -0.500
H29 -0.968 -2.560 0.850 -0.386 0.176 0.096
H30 -1.434 -0.907 1.387 0.010 -0.051 -0.125
H31 1.598 -0.724 -0.456 0.419 -0.356 -0.239
H32 2.719 -0.314 1.677 -0.074 0.037 0.069